Electron affinities of radicals, calculated (isolated molecules, 298.15 K, from a machine-learned potential, ±0.5 kcal/mol)

| radical | anion | electron affinity (kcal/mol) |
| --- | --- | --- |
| [O]P(=O)(O)C1CCCO1 | O=P([O-])(O)C1CCCO1 | 100.9 |
| [CH2]C(=O)OC1CCCC(Br)C1 | [CH2-]C(=O)OC1CCCC(Br)C1 | 47.0 |
| [CH2]C(=O)OCC(=C=O)C1CC1 | [CH2-]C(=O)OCC(=C=O)C1CC1 | 46.3 |
| [NH]Cc1ccc2c(Cl)c[nH]c2c1 | [NH-]Cc1ccc2c(Cl)c[nH]c2c1 | 26.7 |
| NCc1ccc2c(c1)[N]C=C2Cl | NCc1ccc2c(Cl)c[n-]c2c1 | 62.1 |
| CC1=C[N]c2cc(CN)ccc21 | Cc1c[n-]c2cc(CN)ccc12 | 54.8 |
| Cc1c[nH]c2cc(C[NH])ccc12 | Cc1c[nH]c2cc(C[NH-])ccc12 | 22.0 |
| [CH2]C(=O)c1cc(Cl)nc(C(=O)O)n1 | [CH2-]C(=O)c1cc(Cl)nc(C(=O)O)n1 | 66.4 |
| CC(=O)c1cc(Cl)nc(C([O])=O)n1 | CC(=O)c1cc(Cl)nc(C(=O)[O-])n1 | 90.8 |